## Bond dissociation enthalpy by substituent (calculated, gas phase, 298.15 K, machine-learned potential, ±0.6 kcal/mol)

| substituent | molecule | product | bond dissociation enthalpy (kcal/mol) |
| --- | --- | --- | --- |
| ethynyl | C#CCOC(=O)c1cccc(CO)c1 | C#CCOC(=O)c1[c]c(CO)ccc1 + [H] | 113.9 |
| dimethylamino | CN(C)COC(=O)c1cccc(CO)c1 | CN(C)COC(=O)c1[c]c(CO)ccc1 + [H] | 114.8 |
| acetoxy | CC(=O)OCOC(=O)c1cccc(CO)c1 | CC(=O)OCOC(=O)c1[c]c(CO)ccc1 + [H] | 114.8 |
| methyl | CCOC(=O)c1cccc(CO)c1 | CCOC(=O)c1[c]c(CO)ccc1 + [H] | 114.1 |
| cyclopropyl | O=C(OCC1CC1)c1cccc(CO)c1 | O=C(OCC1CC1)c1[c]c(CO)ccc1 + [H] | 113.7 |
| bromo | O=C(OCBr)c1cccc(CO)c1 | O=C(OCBr)c1[c]c(CO)ccc1 + [H] | 114.0 |
| chloro | O=C(OCCl)c1cccc(CO)c1 | O=C(OCCl)c1[c]c(CO)ccc1 + [H] | 114.8 |
| hydroxy | O=C(OCO)c1cccc(CO)c1 | O=C(OCO)c1[c]c(CO)ccc1 + [H] | 114.2 |

| substituent | molecule | product | bond dissociation enthalpy (kcal/mol) |
| --- | --- | --- | --- |
| aminomethyl | NCc1cccc(-c2ccccc2)c1 | NCc1[c]ccc(-c2ccccc2)c1 + [H] | 112.8 |
| phenyl | c1ccc(-c2cccc(-c3ccccc3)c2)cc1 | [c]1ccc(-c2ccccc2)cc1-c1ccccc1 + [H] | 112.9 |
| cyclopropyl | c1ccc(-c2cccc(C3CC3)c2)cc1 | [c]1ccc(-c2ccccc2)cc1C1CC1 + [H] | 112.4 |
| carbamoyl | NC(=O)c1cccc(-c2ccccc2)c1 | NC(=O)c1[c]ccc(-c2ccccc2)c1 + [H] | 111.2 |
| nitro | O=[N+]([O-])c1cccc(-c2ccccc2)c1 | O=[N+]([O-])c1[c]ccc(-c2ccccc2)c1 + [H] | 115.9 |
| methylsulfonyl | CS(=O)(=O)c1cccc(-c2ccccc2)c1 | CS(=O)(=O)c1[c]ccc(-c2ccccc2)c1 + [H] | 114.8 |
| acetyl | CC(=O)c1cccc(-c2ccccc2)c1 | CC(=O)c1[c]ccc(-c2ccccc2)c1 + [H] | 112.1 |
| dimethylamino | CN(C)c1cccc(-c2ccccc2)c1 | CN(C)c1[c]ccc(-c2ccccc2)c1 + [H] | 111.4 |

| substituent | molecule | product | bond dissociation enthalpy (kcal/mol) |
| --- | --- | --- | --- |
| dimethylphosphino | CP(C)CSC[Si](C)(C)C | CP(C)CS[CH][Si](C)(C)C + [H] | 89.0 |
| acetyl | CC(=O)CSC[Si](C)(C)C | CC(=O)CS[CH][Si](C)(C)C + [H] | 89.9 |
| chloromethyl | C[Si](C)(C)CSCCCl | C[Si](C)(C)[CH]SCCCl + [H] | 89.3 |
| H | CSC[Si](C)(C)C | CS[CH][Si](C)(C)C + [H] | 88.8 |
| 2-thienyl | C[Si](C)(C)CSCc1cccs1 | C[Si](C)(C)[CH]SCc1cccs1 + [H] | 89.9 |
| 4-fluorophenyl | C[Si](C)(C)CSCc1ccc(F)cc1 | C[Si](C)(C)[CH]SCc1ccc(F)cc1 + [H] | 89.8 |
| 4-aminophenyl | C[Si](C)(C)CSCc1ccc(N)cc1 | C[Si](C)(C)[CH]SCc1ccc(N)cc1 + [H] | 89.5 |